# Vibrations, calculated (gas phase, harmonic)

## CCN([C@H](F)[C@@H](Br)Cc1ccnnc1)[C@]1(OC)C[C@H]1NC(C)=O, C15H22BrFN4O2

Frequencies (harmonic, cm-1): 15, 34, 37, 43, 50, 51, 64, 74, 90, 96, 102, 118, 136, 155, 179, 193, 197, 216, 227, 252, 267, 291, 300, 310, 317, 339, 359, 378, 395, 420, 442, 459, 486, 504, 553, 603, 622, 632, 655, 670, 682, 700, 740, 764, 799, 841, 852, 865, 886, 916, 946, 954, 970, 980, 1006, 1011, 1011, 1020, 1049, 1062, 1067, 1069, 1074, 1080, 1102, 1104, 1124, 1128, 1138, 1168, 1179, 1184, 1207, 1211, 1228, 1234, 1245, 1266, 1285, 1293, 1304, 1309, 1316, 1350, 1374, 1390, 1400, 1406, 1413, 1423, 1432, 1448, 1479, 1479, 1484, 1485, 1492, 1497, 1501, 1503, 1505, 1518, 1519, 1555, 1597, 1637, 1730, 3030, 3038, 3040, 3045, 3059, 3070, 3079, 3101, 3121, 3124, 3127, 3131, 3144, 3144, 3145, 3150, 3166, 3189, 3197, 3206, 3246, 3658
Zero-point energy: 966 kJ/mol
Entropy at 298.15 K (vibrations below 60 cm^-1 counted as 60): 702.7 J/(mol K)
Rotational constants (GHz): 0.249, 0.172, 0.144

## CCN(C)[C@H](C[C@@H]1CN1)c1cnccc1C(C)C, C15H25N3

Frequencies (harmonic, cm-1): 35, 48, 50, 69, 77, 88, 108, 124, 142, 172, 194, 227, 230, 248, 257, 281, 284, 302, 317, 333, 362, 380, 420, 429, 455, 482, 527, 571, 584, 608, 648, 749, 785, 799, 809, 818, 844, 850, 864, 916, 934, 938, 947, 964, 979, 987, 990, 1000, 1044, 1062, 1074, 1076, 1093, 1103, 1119, 1124, 1135, 1142, 1154, 1169, 1176, 1198, 1222, 1234, 1250, 1255, 1264, 1268, 1271, 1304, 1316, 1331, 1335, 1342, 1364, 1382, 1390, 1401, 1404, 1419, 1425, 1438, 1441, 1458, 1480, 1495, 1497, 1498, 1500, 1508, 1512, 1516, 1517, 1519, 1526, 1529, 1605, 1638, 2930, 2935, 2938, 3027, 3031, 3035, 3045, 3078, 3090, 3092, 3104, 3107, 3109, 3112, 3120, 3124, 3126, 3128, 3131, 3147, 3170, 3176, 3206, 3220, 3499
Zero-point energy: 1007 kJ/mol
Entropy at 298.15 K (vibrations below 60 cm^-1 counted as 60): 588.1 J/(mol K)
Rotational constants (GHz): 0.467, 0.363, 0.306

## CCN(C)[C@H](CCC(F)(F)F)CO[C@H]1CCC[C@H]2CCS[C@H]2CC1, C18H32F3NOS

Frequencies (harmonic, cm-1): 11, 13, 25, 34, 45, 58, 64, 73, 102, 114, 136, 144, 162, 173, 176, 195, 205, 224, 230, 263, 292, 295, 304, 333, 339, 367, 380, 388, 399, 412, 425, 445, 468, 475, 488, 542, 545, 564, 583, 591, 615, 642, 698, 707, 716, 752, 782, 798, 802, 816, 824, 855, 869, 884, 899, 924, 945, 965, 969, 976, 985, 1003, 1009, 1030, 1034, 1051, 1069, 1074, 1087, 1088, 1098, 1112, 1116, 1124, 1129, 1140, 1154, 1155, 1166, 1178, 1183, 1187, 1195, 1202, 1231, 1243, 1258, 1264, 1267, 1272, 1286, 1290, 1290, 1304, 1314, 1320, 1332, 1340, 1344, 1347, 1351, 1357, 1367, 1382, 1388, 1400, 1403, 1406, 1410, 1413, 1421, 1428, 1431, 1443, 1460, 1481, 1486, 1488, 1492, 1496, 1498, 1499, 1504, 1506, 1506, 1511, 1517, 1528, 1532, 1535, 2933, 2937, 2946, 2950, 2979, 3018, 3022, 3025, 3032, 3036, 3038, 3043, 3046, 3048, 3053, 3065, 3066, 3067, 3075, 3077, 3088, 3094, 3094, 3096, 3108, 3112, 3114, 3122, 3126, 3133, 3142, 3147
Zero-point energy: 1294 kJ/mol
Entropy at 298.15 K (vibrations below 60 cm^-1 counted as 60): 706.0 J/(mol K)
Rotational constants (GHz): 0.409, 0.085, 0.082